Computed reaction enthalpies from bond strengths (isolated molecules, 298.15 K, bond dissociation enthalpies in kJ/mol, from a machine-learned potential, ±2 kJ/mol)

O=[N+]([O-])c1ncc(CO)cn1 + O → O=[N+]([O-])c1ncc(C(O)O)cn1 + [H][H]
Broken: C-H in O=[N+]([O-])c1ncc(CO)cn1 342.8, O-H in O 496.4
Formed: C-O in O=[N+]([O-])c1ncc(C(O)O)cn1 359.6, H-H in [H][H] 435.4
ΔH = 839.2 - 795.0 = 44.2 kJ/mol